Conformers (calculated, isolated molecules, atoms numbered as in the SMILES, hydrogens last, from a machine-learned potential, ±0.4 kJ/mol)

CN[C@@H]1[C@@H]2[C@@H](CC[C@@H]2C(C)(C)C)S[C@@H]1S(=O)(=O)c1cnncn1

| conformer | shape | relative energy (kJ/mol) |
| --- | --- | --- |
| 1 | C1-N2-C3-C4 -157°; C7-C8-C9-C10 173°; S13-C14-S15-O16 -70°; C14-S15-C18-C19 126° | 0.0 |
| 2 | C1-N2-C3-C4 -171°; C7-C8-C9-C10 60°; S13-C14-S15-O16 -165°; C14-S15-C18-C19 100°; hydrogen bond N2-H···O16 2.30 Å | 1.0 |
| 3 | C1-N2-C3-C4 -172°; C7-C8-C9-C10 58°; S13-C14-S15-O16 -71°; C14-S15-C18-C19 83° | 2.0 |

CN[C@@H]1[C@@H]2[C@H](C(C)(C)C)CC[C@H]2S[C@@H]1S(=O)(=O)c1cnncn1

| conformer | shape | relative energy (kJ/mol) |
| --- | --- | --- |
| 1 | C1-N2-C3-C4 -151°; C4-C5-C6-C7 62°; S13-C14-S15-O16 167°; C14-S15-C18-C19 -131° | 0.0 |
| 2 | C1-N2-C3-C4 -150°; C4-C5-C6-C7 -61°; S13-C14-S15-O16 61°; C14-S15-C18-C19 154° | 7.7 |
| 3 | C1-N2-C3-C4 -150°; C4-C5-C6-C7 178°; S13-C14-S15-O16 180°; C14-S15-C18-C19 133° | 9.7 |
| 4 | C1-N2-C3-C4 -148°; C4-C5-C6-C7 178°; S13-C14-S15-O16 -159°; C14-S15-C18-C19 118°; hydrogen bond N2-H···N23 2.23 Å | 10.2 |

CN[C@@H]1[C@@H]2[C@H](C(C)(C)C)CC[C@H]2S[C@H]1S(=O)(=O)c1cnncn1

| conformer | shape | relative energy (kJ/mol) |
| --- | --- | --- |
| 1 | C1-N2-C3-C4 -169°; C4-C5-C6-C7 -60°; S13-C14-S15-O16 -164°; C14-S15-C18-C19 135° | 0.0 |
| 2 | C1-N2-C3-C4 -165°; C4-C5-C6-C7 177°; S13-C14-S15-O16 -162°; C14-S15-C18-C19 131° | 7.6 |
| 3 | C1-N2-C3-C4 -169°; C4-C5-C6-C7 62°; S13-C14-S15-O16 176°; C14-S15-C18-C19 -97° | 8.9 |
| 4 | C1-N2-C3-C4 -168°; C4-C5-C6-C7 -60°; S13-C14-S15-O16 -159°; C14-S15-C18-C19 -86° | 13.7 |